## Computed conformers (gas phase, atoms numbered as in the SMILES, hydrogens last, ±0.004 eV)

### CC(=O)N[C@@H]1C(=O)N[C@@H]1C=O

conformer,shape,energy above the lowest (eV)
1,C1-C2-N4-C5 174°; C2-N4-C5-C6 171°; N8-C9-C10-O11 3°,0.000
2,C1-C2-N4-C5 176°; C2-N4-C5-C6 170°; N8-C9-C10-O11 3°,0.001
3,C1-C2-N4-C5 172°; C2-N4-C5-C6 174°; N8-C9-C10-O11 4°,0.005
4,C1-C2-N4-C5 175°; C2-N4-C5-C6 172°; N8-C9-C10-O11 3°,0.006
5,C1-C2-N4-C5 180°; C2-N4-C5-C6 45°; N8-C9-C10-O11 -175°,0.033

### CC(=O)N[C@@H]1C(=O)N[C@@H]1CF

conformer,shape,energy above the lowest (eV)
1,C1-C2-N4-C5 173°; C2-N4-C5-C6 175°; N8-C9-C10-F11 65°,0.000
2,C1-C2-N4-C5 173°; C2-N4-C5-C6 -162°; N8-C9-C10-F11 -178°,0.110
3,C1-C2-N4-C5 -168°; C2-N4-C5-C6 34°; N8-C9-C10-F11 80°,0.113
4,C1-C2-N4-C5 -175°; C2-N4-C5-C6 32°; N8-C9-C10-F11 -178°,0.138